Reaction thermochemistry, calculated (gas phase, 298.15 K, ±0.4 to 1 kcal/mol)

reaction                                                                                                        type                                                 reaction enthalpy (kcal/mol)  ΔG (kcal/mol)
CSc1ccc(Cc2conn2)[nH]1 + OO (hydrogen peroxide) -> CS(=O)c1ccc(Cc2conn2)[nH]1 + O (water)                       oxidation of the sulfur atom with hydrogen peroxide  -49.6                         -48.0
CSc1ccc(Cc2conn2)[nH]1 + ClCl (chlorine) -> ClCSc1ccc(Cc2conn2)[nH]1 + Cl (hydrogen chloride)                   chlorination of a saturated carbon                   -27.3                         -26.5
CSc1ccc(Cc2conn2)[nH]1 + ClCl (chlorine) -> CSc1cc(Cl)c(Cc2conn2)[nH]1 + Cl (hydrogen chloride)                 chlorination of the aromatic ring                    -28.2                         -27.7
CSc1ccc(Cc2conn2)[nH]1 + C (methane) -> CSc1ccc(C)[nH]1 + Cc1conn1                                              exchange of groups with methane                      4.9                           2.1
CSc1cnccc1CN + ClCl (chlorine) -> CSc1cnc(Cl)cc1CN + Cl (hydrogen chloride)                                     chlorination of the aromatic ring                    -31.2                         -30.8
CSc1cnccc1CN + ClCl (chlorine) -> CSc1c(CN)ccnc1Cl + Cl (hydrogen chloride)                                     chlorination of the aromatic ring                    -30.2                         -29.5
CSc1cnccc1CN + ClCl (chlorine) -> CSc1cnccc1C(N)Cl + Cl (hydrogen chloride)                                     chlorination of a saturated carbon                   -33.3                         -32.4
CSc1cnccc1CN + O[N+](=O)[O-] (nitric acid) -> CSc1cnc([N+](=O)[O-])cc1CN + O (water)                            nitration of the aromatic ring with nitric acid      -28.7                         -27.4
N=CC[N+](=O)[O-] + C (methane) -> CC=N + C[N+](=O)[O-] (nitromethane)                                           exchange of groups with methane                      1.1                           -1.1
N=CC[N+](=O)[O-] + 3 [H][H] (hydrogen) -> N=CCN + 2 O (water)                                                   reduction of the nitro group with hydrogen           -106.7                        -103.0
N=CC[N+](=O)[O-] + ClCl (chlorine) -> N=CC(Cl)[N+](=O)[O-] + Cl (hydrogen chloride)                             chlorination of a saturated carbon                   -23.4                         -22.7
N=CC[N+](=O)[O-] + C (methane) -> C=N + CC[N+](=O)[O-]                                                          exchange of groups with methane                      4.6                           3.1
CC(C)c1ccc(S)[nH]1 + ClCl (chlorine) -> CC(C)c1cc(Cl)c(S)[nH]1 + Cl (hydrogen chloride)                         chlorination of the aromatic ring                    -27.6                         -27.1
CC(C)c1ccc(S)[nH]1 + O[N+](=O)[O-] (nitric acid) -> CC(C)c1cc([N+](=O)[O-])c(S)[nH]1 + O (water)                nitration of the aromatic ring with nitric acid      -30.3                         -28.6
CC(C)c1ccc(S)[nH]1 + ClCl (chlorine) -> CC(C)(Cl)c1ccc(S)[nH]1 + Cl (hydrogen chloride)                         chlorination of a saturated carbon                   -32.8                         -31.7
CC(C)c1ccc(S)[nH]1 + ClCl (chlorine) -> CC(CCl)c1ccc(S)[nH]1 + Cl (hydrogen chloride)                           chlorination of a saturated carbon                   -29.3                         -28.5
COc1ccc(OC)cc1 + ClCl (chlorine) -> COc1ccc(OC)c(Cl)c1 + Cl (hydrogen chloride)                                 chlorination of the aromatic ring                    -27.6                         -27.6
COc1ccc(OC)cc1 + ClCl (chlorine) -> COc1ccc(OCCl)cc1 + Cl (hydrogen chloride)                                   chlorination of a saturated carbon                   -30.6                         -30.3
COc1ccc(OC)cc1 + O[N+](=O)[O-] (nitric acid) -> COc1ccc(OC)c([N+](=O)[O-])c1 + O (water)                        nitration of the aromatic ring with nitric acid      -25.1                         -24.3
O=C(Cc1ccc(C(F)(F)F)cc1)NO + ClCl (chlorine) -> O=C(Cc1ccc(C(F)(F)F)c(Cl)c1)NO + Cl (hydrogen chloride)         chlorination of the aromatic ring                    -25.3                         -24.4
O=C(Cc1ccc(C(F)(F)F)cc1)NO + O[N+](=O)[O-] (nitric acid) -> O=C(Cc1ccc(C(F)(F)F)cc1[N+](=O)[O-])NO + O (water)  nitration of the aromatic ring with nitric acid      -27.5                         -25.5
O=C(Cc1ccc(C(F)(F)F)cc1)NO + C (methane) -> CC(=O)NO + Cc1ccc(C(F)(F)F)cc1                                      exchange of groups with methane                      1.5                           -1.8
O=C(Cc1ccc(C(F)(F)F)cc1)NO + C (methane) -> CCc1ccc(C(F)(F)F)cc1 + O=CNO                                        exchange of groups with methane                      8.9                           6.3
FCCC#CC1CO1 + C (methane) -> CCC#CC1CO1 + CF (fluoromethane)                                                    exchange of groups with methane                      5.4                           4.3
FCCC#CC1CO1 + ClCl (chlorine) -> FCC(Cl)C#CC1CO1 + Cl (hydrogen chloride)                                       chlorination of a saturated carbon                   -25.3                         -24.5
FCCC#CC1CO1 + C (methane) -> CC#CC1CO1 (propynyloxirane) + CCF                                                  exchange of groups with methane                      1.2                           -1.0
FCCC#CC1CO1 + ClCl (chlorine) -> FCCC#CC1OC1Cl + Cl (hydrogen chloride)                                         chlorination of a saturated carbon                   -30.3                         -29.7